**Conformers, calculated (isolated molecules, atoms numbered as in the SMILES, hydrogens last, from a machine-learned potential, ±0.004 eV)**

**O=S(=O)(N[C@H]1CCc2cncnc21)c1nc[nH]n1**

conformer,shape,ΔE (eV)
1,O1-S2-N4-C5 173°; S2-N4-C5-C6 -65°; O1-S2-C14-N15 44°,0.000
2,O1-S2-N4-C5 -47°; S2-N4-C5-C6 134°; O1-S2-C14-N15 -159°,0.025
3,O1-S2-N4-C5 -178°; S2-N4-C5-C6 79°; O1-S2-C14-N15 76°,0.025

**C#CCCC(=S)C=O**

conformer,shape,ΔE (eV)
1,C2-C3-C4-C5 61°; C3-C4-C5-S6 -107°; C4-C5-C7-O8 4°,0.000
2,C2-C3-C4-C5 179°; C3-C4-C5-S6 -99°; C4-C5-C7-O8 0°,0.019
3,C2-C3-C4-C5 -59°; C3-C4-C5-S6 -74°; C4-C5-C7-O8 11°,0.022

**CC(=O)O[C@H]1C[C@H](Br)OC1=O**

conformer,shape,ΔE (eV)
1,C1-C2-O4-C5 -177°; C2-O4-C5-C6 -68°,0.000
2,C1-C2-O4-C5 179°; C2-O4-C5-C6 82°,0.005
3,C1-C2-O4-C5 174°; C2-O4-C5-C6 149°,0.008
4,C1-C2-O4-C5 -177°; C2-O4-C5-C6 -65°,0.062
5,C1-C2-O4-C5 178°; C2-O4-C5-C6 83°,0.105

**CC(=O)O[C@H]1C[C@@H](Br)OC1=O**

conformer,shape,ΔE (eV)
1,C1-C2-O4-C5 -180°; C2-O4-C5-C6 80°,0.000
2,C1-C2-O4-C5 178°; C2-O4-C5-C6 83°,0.035
3,C1-C2-O4-C5 173°; C2-O4-C5-C6 150°,0.042
4,C1-C2-O4-C5 -177°; C2-O4-C5-C6 -68°,0.065

**CP(C)c1cc(Cl)c([C@H](Cc2nnon2)B(O)O)cc1F**

conformer,shape,ΔE (eV)
1,C1-P2-C4-C5 115°; C6-C8-C9-C10 73°; C8-C9-C10-C11 57°; C9-C10-C11-N12 59°; C8-C9-B16-O17 149°,0.000
2,C1-P2-C4-C5 14°; C6-C8-C9-C10 -78°; C8-C9-C10-C11 -51°; C9-C10-C11-N12 -65°; C8-C9-B16-O17 -84°; hydrogen bond O18-H···N12 1.95 Å,0.027
3,C1-P2-C4-C5 -128°; C6-C8-C9-C10 -121°; C8-C9-C10-C11 58°; C9-C10-C11-N12 -88°; C8-C9-B16-O17 106°,0.101
4,C1-P2-C4-C5 -115°; C6-C8-C9-C10 73°; C8-C9-C10-C11 52°; C9-C10-C11-N12 -92°; C8-C9-B16-O17 -41°,0.153
5,C1-P2-C4-C5 130°; C6-C8-C9-C10 74°; C8-C9-C10-C11 54°; C9-C10-C11-N12 -93°; C8-C9-B16-O17 -41°,0.168

**C[Si](C)(C)O/C=C/c1cccs1**

conformer,shape,ΔE (eV)
1,C1-Si2-O5-C6 180°; Si2-O5-C6-C7 -180°; C6-C7-C8-C9 -180°,0.000
2,C1-Si2-O5-C6 -63°; Si2-O5-C6-C7 167°; C6-C7-C8-C9 173°,0.002
3,C1-Si2-O5-C6 166°; Si2-O5-C6-C7 160°; C6-C7-C8-C9 171°,0.006
4,C1-Si2-O5-C6 180°; Si2-O5-C6-C7 0°; C6-C7-C8-C9 180°,0.015
5,C1-Si2-O5-C6 -62°; Si2-O5-C6-C7 -180°; C6-C7-C8-C9 -26°,0.048